Enthalpies of homolysis, computed (gas phase, 298.15 K, machine-learned potential, ±2 kJ/mol)

NC1COC(=O)C1S:

bond,radicals formed,enthalpy of homolysis (kJ/mol)
N-H,[NH]C1COC(=O)C1S + [H],425
C-H,NC1[CH]OC(=O)C1S + [H],412
C-H,N[C]1COC(=O)C1S + [H],382
S-H,NC1COC(=O)C1[S] + [H],369
C-N,[NH2] + O=C1OC[CH]C1S,358
C-H,NC1COC(=O)[C]1S + [H],351
C-S,NC1[CH]C(=O)OC1 + [SH],291

CC(=O)C=COC(C)=O:

bond,radicals formed,enthalpy of homolysis (kJ/mol)
C-H,CC(=O)[C]=COC(C)=O + [H],477
C-H,CC(=O)C=[C]OC(C)=O + [H],472
C-O,[CH]=CC(C)=O + CC([O])=O,421
C-C,C[C]=O + [CH]=COC(C)=O,415
C-H,[CH2]C(=O)OC=CC(C)=O + [H],411
C-H,[CH2]C(=O)C=COC(C)=O + [H],404
C-C,CC(=O)C=CO[C]=O + [CH3],400
C-C,[CH3] + CC(=O)OC=C[C]=O,352
C-O,CC(=O)C=C[O] + C[C]=O,318

O=C(CCl)OCBr:

bond,radicals formed,enthalpy of homolysis (kJ/mol)
C-H,O=C(CCl)O[CH]Br + [H],416
C-O,O=[C]CCl + [O]CBr,393
C-H,O=C([CH]Cl)OCBr + [H],380
C-C,O=[C]OCBr + [CH2]Cl,368
C-O,[O]C(=O)CCl + [CH2]Br,362
C-Cl,[CH2]C(=O)OCBr + [Cl],315
C-Br,[CH2]OC(=O)CCl + [Br],283

C#CCC(O)(C#N)CCF:

bond,radicals formed,enthalpy of homolysis (kJ/mol)
C-H,[C]#CCC(O)(C#N)CCF + [H],560
C-C,[C]#C + [CH2]C(O)(C#N)CCF,531
C-F,C#CCC(O)(C#N)C[CH2] + [F],472
C-C,C#CC[C](O)CCF + [C]#N,468
O-H,C#CCC([O])(C#N)CCF + [H],465
C-H,C#CCC(O)(C#N)[CH]CF + [H],429
C-H,C#CCC(O)(C#N)C[CH]F + [H],420
C-C,C#CCC([CH2])(O)C#N + [CH2]F,396
C-H,C#C[CH]C(O)(C#N)CCF + [H],383
C-O,C#CC[C](C#N)CCF + [OH],368
C-C,C#CC[C](O)C#N + [CH2]CF,338
C-C,C#C[CH2] + N#C[C](O)CCF,281

COc1csnc1C#N:

bond,radicals formed,enthalpy of homolysis (kJ/mol)
C-C,COc1[c]nsc1 + [C]#N,541
C-H,COc1[c]snc1C#N + [H],494
C-O,C[O] + N#Cc1[c]csn1,436
C-H,[CH2]Oc1csnc1C#N + [H],415
C-O,[CH3] + N#Cc1nscc1[O],277

CSc1ccccc1C(C)(C)C:

bond,radicals formed,enthalpy of homolysis (kJ/mol)
C-H,CSc1c[c]ccc1C(C)(C)C + [H],472
C-H,CSc1cc[c]cc1C(C)(C)C + [H],471
C-H,CSc1[c]cccc1C(C)(C)C + [H],461
C-H,CSc1ccc[c]c1C(C)(C)C + [H],459
C-H,[CH2]C(C)(C)c1ccccc1SC + [H],415
C-H,[CH2]Sc1ccccc1C(C)(C)C + [H],390
C-C,CSc1[c]cccc1 + C[C](C)C,389
C-S,C[S] + CC(C)(C)c1[c]cccc1,335
C-C,CSc1ccccc1[C](C)C + [CH3],318
C-S,[CH3] + CC(C)(C)c1ccccc1[S],277

N#CCCc1cccc(C2CC2)c1:

bond,radicals formed,enthalpy of homolysis (kJ/mol)
C-C,[C]#N + [CH2]Cc1cccc(C2CC2)c1,511
C-C,N#CCCc1c[c]ccc1 + [CH]1CC1,474
C-H,N#CCCc1cc[c]c(C2CC2)c1 + [H],473
C-H,N#CCCc1[c]ccc(C2CC2)c1 + [H],472
C-H,N#CCCc1c[c]cc(C2CC2)c1 + [H],471
C-H,N#CCCc1[c]c(C2CC2)ccc1 + [H],470
C-H,N#CCCc1cccc(C2[CH]C2)c1 + [H],453
C-C,[CH2]CC#N + [c]1cccc(C2CC2)c1,437
C-H,N#CCCc1cccc([C]2CC2)c1 + [H],411
C-H,N#C[CH]Cc1cccc(C2CC2)c1 + [H],393
C-H,N#CC[CH]c1cccc(C2CC2)c1 + [H],382
C-C,[CH2]C#N + [CH2]c1cccc(C2CC2)c1,301

CSC(Cl)CO:

bond,radicals formed,enthalpy of homolysis (kJ/mol)
O-H,CSC(Cl)C[O] + [H],450
C-H,[CH2]SC(Cl)CO + [H],398
C-O,[CH2]C(Cl)SC + [OH],398
C-H,CSC(Cl)[CH]O + [H],396
C-H,CS[C](Cl)CO + [H],389
C-C,CS[CH]Cl + [CH2]O,340
C-Cl,CS[CH]CO + [Cl],327
C-S,[CH3] + OCC([S])Cl,317
C-S,C[S] + OC[CH]Cl,301